Geometry and vibrations (computed, isolated molecules, Å, at the energy minimum):

**CC(=O)[C@@H]1C[C@H](S(C)(=O)=O)CCC1=O, C9H14O4S**

28
CC(=O)[C@@H]1C[C@H](S(C)(=O)=O)CCC1=O
C 2.7008 2.0937 1.9128
C 1.8856 1.7437 0.7018
O 1.9143 2.3939 -0.3177
C 1.0069 0.5007 0.7977
C 0.5373 0.0331 -0.5838
C -0.3817 -1.1743 -0.4531
S -0.8021 -1.8751 -2.0433
C -1.5985 -0.5780 -2.9412
O 0.4290 -2.1783 -2.7133
O -1.7704 -2.9087 -1.8134
C -1.6099 -0.8679 0.3934
C -1.1738 -0.4035 1.7863
C -0.2020 0.7494 1.6971
O -0.3828 1.7989 2.2709
H 3.2914 2.9821 1.7139
H 2.0328 2.2689 2.7549
H 3.3570 1.2621 2.1722
H 1.5853 -0.3014 1.2711
H 0.0130 0.8627 -1.0610
H 1.3984 -0.2045 -1.2054
H 0.1690 -2.0117 -0.0090
H -0.9029 0.2400 -3.1022
H -2.4903 -0.2547 -2.4122
H -1.8734 -1.0285 -3.8922
H -2.2457 -1.7475 0.4674
H -2.1943 -0.0743 -0.0786
H -2.0224 -0.0909 2.3902
H -0.6706 -1.2298 2.2970

Vibrational wavenumbers, cm⁻¹: 36, 44, 72, 92, 108, 114, 164, 195, 205, 228, 237, 271, 293, 325, 398, 409, 431, 449, 489, 502, 533, 579, 625, 685, 722, 757, 833, 838, 896, 915, 960, 970, 974, 982, 1006, 1038, 1072, 1106, 1121, 1145, 1157, 1173, 1206, 1232, 1274, 1281, 1302, 1333, 1337, 1353, 1359, 1371, 1383, 1389, 1398, 1462, 1465, 1474, 1477, 1489, 1497, 1511, 1769, 1780, 3016, 3023, 3034, 3045, 3047, 3062, 3066, 3120, 3124, 3124, 3126, 3167, 3167, 3181
Zero-point energy: 142.4 kcal/mol
Entropy at 298.15 K (vibrations below 60 cm^-1 counted as 60): 507.9 J/(mol K)
Rotational constants (GHz): 1.160, 0.370, 0.315

**CS[C@@H]1CC[C@@H]([C@@H](CO)Oc2cnc(Cl)nn2)[C@@H]([C@@H](N)CN)C1, C14H24ClN5O2S**

47
CS[C@@H]1CC[C@@H]([C@@H](CO)Oc2cnc(Cl)nn2)[C@@H]([C@@H](N)CN)C1
C -2.4393 -4.5570 0.8103
S -1.1437 -4.4055 -0.4325
C -0.4861 -2.7415 -0.1147
C 0.1334 -2.5896 1.2677
C 0.7412 -1.2001 1.4295
C -0.3193 -0.1179 1.2241
C 0.2019 1.2835 1.5375
C 0.2545 1.5947 3.0213
O -1.0758 1.5411 3.5092
O 1.5649 1.3954 1.0711
C 1.8917 2.3421 0.1962
C 3.1343 2.1915 -0.4613
N 3.5261 3.0757 -1.3423
C 2.6560 4.0823 -1.5448
Cl 3.1199 5.2598 -2.7073
N 1.4948 4.2704 -0.9655
N 1.1005 3.3601 -0.0510
C -1.0209 -0.2110 -0.1471
C -0.2771 0.4267 -1.3294
N 1.0489 -0.1295 -1.6088
C -1.1479 0.4872 -2.5868
N -0.4785 1.3382 -3.5700
C -1.5224 -1.6495 -0.3742
H -2.8637 -5.5488 0.6736
H -2.0396 -4.4871 1.8188
H -3.2270 -3.8214 0.6672
H 0.3157 -2.6876 -0.8551
H 0.8874 -3.3624 1.4188
H -0.6404 -2.7361 2.0270
H 1.1758 -1.1078 2.4274
H 1.5473 -1.0602 0.7106
H -1.1073 -0.2944 1.9650
H -0.4100 2.0426 1.0536
H 0.6856 2.5906 3.1466
H 0.8959 0.8702 3.5310
H -1.0814 1.8580 4.4129
H 3.7658 1.3395 -0.2504
H -1.9229 0.4052 -0.0564
H -0.1155 1.4735 -1.0527
H 1.3568 0.2931 -2.4805
H 0.9663 -1.1190 -1.8096
H -1.2421 -0.5103 -3.0190
H -2.1549 0.8321 -2.3230
H -0.5549 2.3114 -3.3014
H -0.9078 1.2507 -4.4799
H -1.9355 -1.7661 -1.3764
H -2.3507 -1.8127 0.3207

Vibrational wavenumbers, cm⁻¹: 11, 26, 37, 37, 54, 61, 66, 89, 115, 122, 127, 144, 158, 160, 191, 196, 210, 229, 253, 260, 264, 271, 287, 314, 331, 333, 346, 356, 380, 414, 430, 450, 463, 474, 502, 540, 558, 585, 618, 644, 696, 733, 748, 759, 789, 789, 833, 851, 874, 883, 899, 924, 935, 948, 952, 971, 977, 991, 1011, 1022, 1037, 1054, 1056, 1079, 1092, 1094, 1099, 1111, 1120, 1125, 1135, 1171, 1193, 1206, 1220, 1235, 1242, 1254, 1264, 1271, 1288, 1290, 1316, 1320, 1333, 1337, 1342, 1353, 1358, 1367, 1372, 1385, 1388, 1403, 1409, 1420, 1428, 1441, 1448, 1464, 1479, 1489, 1491, 1498, 1503, 1509, 1527, 1554, 1611, 1662, 1664, 2984, 2999, 3018, 3019, 3024, 3027, 3032, 3042, 3049, 3050, 3065, 3073, 3087, 3093, 3106, 3110, 3138, 3143, 3200, 3463, 3504, 3550, 3595, 3866
Zero-point energy: 246.5 kcal/mol
Entropy at 298.15 K (vibrations below 60 cm^-1 counted as 60): 696.2 J/(mol K)
Rotational constants (GHz): 0.376, 0.119, 0.103

**CS[C@@H]1CC[C@@H]([C@@H](CO)Oc2cnc(Cl)nn2)[C@H]([C@@H](N)CN)C1, C14H24ClN5O2S**

47
CS[C@@H]1CC[C@@H]([C@@H](CO)Oc2cnc(Cl)nn2)[C@H]([C@@H](N)CN)C1
C 2.2940 -3.4147 -2.3376
S 3.0861 -1.8573 -1.9044
C 1.7393 -1.0488 -1.0064
C 2.0770 0.4479 -0.8928
C 1.5476 1.0510 0.4119
C 0.1633 0.5134 0.7827
C -0.8708 0.8863 -0.2788
C -2.3374 0.6158 0.0630
O -2.7169 -0.7269 -0.1088
O -0.7579 2.3285 -0.4297
C -1.0024 2.8609 -1.6261
C -0.8588 4.2618 -1.7412
N -1.0652 4.8561 -2.8889
C -1.4116 4.0273 -3.8899
Cl -1.6921 4.7614 -5.4170
N -1.5620 2.7246 -3.8372
N -1.3507 2.1184 -2.6538
C 0.2341 -1.0218 1.0084
C 0.1414 -1.4197 2.4871
N 1.1561 -0.7208 3.2741
C -1.2035 -1.1107 3.1311
N -2.2938 -1.8342 2.4709
C 1.4933 -1.6376 0.3750
H 1.3977 -3.2345 -2.9281
H 3.0056 -3.9756 -2.9388
H 2.0453 -4.0000 -1.4552
H 0.8376 -1.1827 -1.6097
H 3.1605 0.5817 -0.9296
H 1.6719 0.9718 -1.7599
H 2.2248 0.8149 1.2326
H 1.5230 2.1363 0.3358
H -0.1382 0.9963 1.7154
H -0.6505 0.4182 -1.2370
H -2.9421 1.2164 -0.6172
H -2.5355 0.9672 1.0822
H -2.6098 -1.1829 0.7459
H -0.5749 4.8597 -0.8851
H -0.6116 -1.4877 0.5035
H 0.2694 -2.5144 2.5218
H 1.1030 -1.0023 4.2446
H 2.0847 -0.9635 2.9567
H -1.4041 -0.0418 3.0610
H -1.1293 -1.3523 4.1975
H -3.1638 -1.6734 2.9619
H -2.1239 -2.8318 2.5135
H 2.3867 -1.4605 0.9795
H 1.3643 -2.7199 0.3169

Vibrational wavenumbers, cm⁻¹: 15, 25, 40, 50, 64, 75, 79, 100, 122, 139, 148, 150, 170, 186, 188, 213, 232, 240, 260, 275, 287, 295, 312, 322, 341, 359, 389, 392, 416, 424, 429, 457, 472, 494, 537, 552, 585, 630, 640, 646, 729, 739, 760, 790, 808, 815, 851, 866, 869, 885, 906, 928, 934, 955, 955, 973, 982, 990, 1001, 1016, 1032, 1051, 1056, 1075, 1100, 1104, 1111, 1116, 1121, 1135, 1135, 1165, 1181, 1191, 1213, 1232, 1242, 1251, 1264, 1278, 1282, 1303, 1313, 1322, 1331, 1336, 1351, 1353, 1361, 1372, 1374, 1380, 1382, 1398, 1415, 1419, 1427, 1444, 1446, 1477, 1487, 1492, 1494, 1498, 1509, 1516, 1524, 1550, 1610, 1655, 1661, 2919, 2994, 3000, 3025, 3034, 3035, 3043, 3048, 3067, 3073, 3080, 3081, 3090, 3095, 3108, 3112, 3128, 3143, 3188, 3492, 3506, 3510, 3576, 3589
Zero-point energy: 247.3 kcal/mol
Entropy at 298.15 K (vibrations below 60 cm^-1 counted as 60): 678.6 J/(mol K)
Rotational constants (GHz): 0.295, 0.120, 0.099

**CCCC(=O)N(C)CC, C7H15NO**

24
CCCC(=O)N(C)CC
C 0.9183 0.2467 2.9576
C -0.2244 1.1119 2.4454
C -0.8880 0.5317 1.2050
C -0.0149 0.6600 -0.0340
O 1.0398 1.2782 -0.0117
N -0.4755 0.0816 -1.1805
C -1.6191 -0.8055 -1.2245
C 0.3908 0.1049 -2.3497
C 1.3508 -1.0743 -2.3872
H 1.6992 0.1610 2.2051
H 0.5650 -0.7559 3.2057
H 1.3610 0.6740 3.8562
H -0.9826 1.2174 3.2231
H 0.1465 2.1090 2.2134
H -1.1324 -0.5205 1.3710
H -1.8350 1.0391 1.0040
H -2.0502 -0.7682 -2.2235
H -2.3822 -0.4909 -0.5205
H -1.3515 -1.8428 -1.0070
H 0.9471 1.0374 -2.3225
H -0.2491 0.1088 -3.2328
H 1.9970 -1.0540 -1.5117
H 1.9765 -1.0276 -3.2778
H 0.8129 -2.0220 -2.4029

Vibrational wavenumbers, cm⁻¹: 45, 47, 85, 100, 146, 163, 190, 230, 272, 310, 367, 418, 425, 520, 588, 600, 732, 792, 822, 891, 908, 935, 1030, 1073, 1098, 1104, 1112, 1126, 1150, 1182, 1261, 1280, 1304, 1336, 1377, 1387, 1395, 1415, 1415, 1453, 1465, 1478, 1487, 1491, 1503, 1505, 1509, 1511, 1520, 1537, 1718, 3019, 3027, 3034, 3040, 3049, 3056, 3070, 3096, 3097, 3111, 3112, 3128, 3133, 3141, 3154
Zero-point energy: 135.9 kcal/mol
Entropy at 298.15 K (vibrations below 60 cm^-1 counted as 60): 437.8 J/(mol K)
Rotational constants (GHz): 2.756, 0.937, 0.822

**C=C(CNC1(C(F)F)CCCCCC1)c1ccc(C(=O)O)nc1, C17H22F2N2O2**

45
C=C(CNC1(C(F)F)CCCCCC1)c1ccc(C(=O)O)nc1
C -1.9414 1.7500 1.9490
C -0.8343 1.5820 1.2175
C -0.4626 0.2620 0.5879
N -1.5386 -0.7010 0.6731
C -1.3073 -2.0232 0.0666
C -2.4667 -2.8371 0.6382
F -2.4961 -4.1013 0.1391
F -3.6581 -2.2678 0.3000
C -0.0191 -2.6486 0.6209
C 1.2859 -2.3900 -0.1408
C 1.5262 -3.3486 -1.3043
C 0.6515 -3.1015 -2.5260
C -0.8506 -3.1590 -2.2662
C -1.3884 -1.9663 -1.4684
C 0.1192 2.6904 1.0008
C 1.4926 2.4705 0.8738
C 2.3494 3.5474 0.7022
C 1.7989 4.8185 0.6544
C 2.6738 6.0275 0.4898
O 3.8695 5.9629 0.4004
O 2.0006 7.1794 0.4561
N 0.4865 5.0553 0.7440
C -0.3253 4.0145 0.9042
H -2.6247 0.9318 2.1168
H -2.1605 2.6971 2.4204
H -0.1253 0.4615 -0.4404
H 0.4026 -0.1402 1.1192
H -2.3730 -0.3033 0.2561
H -2.4189 -2.8926 1.7247
H -0.1591 -3.7305 0.6694
H 0.0732 -2.3081 1.6547
H 2.1071 -2.5030 0.5696
H 1.3371 -1.3622 -0.5057
H 1.3739 -4.3728 -0.9508
H 2.5728 -3.2779 -1.6067
H 0.8961 -2.1219 -2.9493
H 0.9070 -3.8386 -3.2898
H -1.3608 -3.1656 -3.2308
H -1.1117 -4.0981 -1.7781
H -0.8533 -1.0703 -1.7943
H -2.4367 -1.7992 -1.7235
H 1.8942 1.4681 0.9251
H 3.4186 3.4302 0.6124
H 1.0598 6.9457 0.5451
H -1.3839 4.2339 0.9436

Vibrational wavenumbers, cm⁻¹: 21, 24, 34, 62, 83, 85, 99, 112, 123, 145, 161, 186, 217, 224, 249, 261, 271, 287, 306, 317, 350, 370, 397, 408, 418, 437, 464, 486, 496, 538, 550, 561, 566, 619, 652, 680, 699, 722, 735, 749, 755, 799, 811, 819, 825, 839, 873, 882, 885, 930, 934, 941, 958, 964, 986, 1003, 1016, 1035, 1042, 1050, 1083, 1099, 1111, 1115, 1122, 1138, 1143, 1156, 1168, 1177, 1202, 1242, 1252, 1259, 1269, 1275, 1302, 1307, 1318, 1324, 1326, 1332, 1370, 1378, 1386, 1390, 1392, 1399, 1404, 1409, 1416, 1428, 1432, 1448, 1486, 1491, 1491, 1495, 1504, 1506, 1508, 1518, 1523, 1610, 1642, 1683, 1834, 2948, 3011, 3019, 3030, 3032, 3038, 3046, 3055, 3066, 3070, 3076, 3079, 3084, 3099, 3108, 3161, 3186, 3194, 3224, 3255, 3503, 3617
Zero-point energy: 236.3 kcal/mol
Entropy at 298.15 K (vibrations below 60 cm^-1 counted as 60): 631.4 J/(mol K)
Rotational constants (GHz): 0.524, 0.099, 0.089